**Conformers (computed, gas phase, atoms numbered as in the SMILES, hydrogens last, from a machine-learned potential, ±0.1 kcal/mol)**

C=Cc1nncc(C)c1S(=O)(=O)/C=C(/NC)[C@H](Cl)Oc1nnsn1

| conformer | shape | relative energy (kcal/mol) |
| --- | --- | --- |
| 1 | C1-C2-C3-N4 25°; C7-C9-S10-O11 125°; C9-S10-C13-C14 83°; C13-C14-N15-C16 -2°; C13-C14-C17-Cl18 -92° | 0.00 |
| 2 | C1-C2-C3-N4 -24°; C7-C9-S10-O11 -118°; C9-S10-C13-C14 -76°; C13-C14-N15-C16 3°; C13-C14-C17-Cl18 -98° | 0.03 |
| 3 | C1-C2-C3-N4 -26°; C7-C9-S10-O11 -124°; C9-S10-C13-C14 -98°; C13-C14-N15-C16 4°; C13-C14-C17-Cl18 -104° | 1.88 |
| 4 | C1-C2-C3-N4 -23°; C7-C9-S10-O11 -122°; C9-S10-C13-C14 133°; C13-C14-N15-C16 5°; C13-C14-C17-Cl18 -108° | 3.54 |
| 5 | C1-C2-C3-N4 130°; C7-C9-S10-O11 19°; C9-S10-C13-C14 -95°; C13-C14-N15-C16 5°; C13-C14-C17-Cl18 -109° | 5.02 |

C=Cc1nncc(C)c1S(=O)(=O)/C=C(\NC)[C@H](Cl)Oc1nnsn1

| conformer | shape | relative energy (kcal/mol) |
| --- | --- | --- |
| 1 | C1-C2-C3-N4 25°; C7-C9-S10-O11 124°; C9-S10-C13-C14 -117°; C13-C14-N15-C16 166°; C13-C14-C17-Cl18 105°; hydrogen bond N15-H···O11 1.92 Å | 0.00 |
| 2 | C1-C2-C3-N4 -22°; C7-C9-S10-O11 9°; C9-S10-C13-C14 122°; C13-C14-N15-C16 171°; C13-C14-C17-Cl18 97°; hydrogen bond N15-H···O12 1.92 Å | 0.62 |
| 3 | C1-C2-C3-N4 -26°; C7-C9-S10-O11 -121°; C9-S10-C13-C14 -98°; C13-C14-N15-C16 175°; C13-C14-C17-Cl18 101°; hydrogen bond N15-H···O12 1.93 Å | 1.42 |
| 4 | C1-C2-C3-N4 -22°; C7-C9-S10-O11 -42°; C9-S10-C13-C14 -120°; C13-C14-N15-C16 -176°; C13-C14-C17-Cl18 -108°; hydrogen bond N15-H···O11 1.91 Å | 1.70 |
| 5 | C1-C2-C3-N4 -14°; C7-C9-S10-O11 168°; C9-S10-C13-C14 120°; C13-C14-N15-C16 170°; C13-C14-C17-Cl18 102°; hydrogen bond N15-H···O12 1.91 Å | 1.77 |

CC[C@H]1CCN(CO)C(=O)C1

| conformer | shape | relative energy (kcal/mol) |
| --- | --- | --- |
| 1 | C1-C2-C3-C4 179°; C5-N6-C7-O8 -90°; N6-C7-O8-H24 -69°; hydrogen bond O8-H···O10 2.25 Å | 0.00 |
| 2 | C1-C2-C3-C4 179°; C5-N6-C7-O8 105°; N6-C7-O8-H24 67°; hydrogen bond O8-H···O10 2.21 Å | 0.47 |
| 3 | C1-C2-C3-C4 59°; C5-N6-C7-O8 91°; N6-C7-O8-H24 70°; hydrogen bond O8-H···O10 2.24 Å | 0.48 |
| 4 | C1-C2-C3-C4 -58°; C5-N6-C7-O8 -90°; N6-C7-O8-H24 -69°; hydrogen bond O8-H···O10 2.25 Å | 0.88 |
| 5 | C1-C2-C3-C4 168°; C5-N6-C7-O8 -108°; N6-C7-O8-H24 -67°; hydrogen bond O8-H···O10 2.20 Å | 1.33 |

CC(C)c1c[nH]c(C(F)(F)F)n1

| conformer | shape | relative energy (kcal/mol) |
| --- | --- | --- |
| 1 | C1-C2-C4-C5 119°; N6-C7-C8-F9 0° | 0.00 |
| 2 | C1-C2-C4-C5 -62°; N6-C7-C8-F9 0° | 1.27 |

CN(C)c1ccc2cc(NS(=O)(=O)c3nc[nH]n3)cnc2c1

| conformer | shape | relative energy (kcal/mol) |
| --- | --- | --- |
| 1 | C1-N2-C4-C5 -177°; C8-C9-N10-S11 111°; C9-N10-S11-O12 54°; N10-S11-C14-N15 -48° | 0.00 |
| 2 | C1-N2-C4-C5 -180°; C8-C9-N10-S11 57°; C9-N10-S11-O12 173°; N10-S11-C14-N15 -153° | 0.07 |
| 3 | C1-N2-C4-C5 -171°; C8-C9-N10-S11 -63°; C9-N10-S11-O12 52°; N10-S11-C14-N15 153° | 0.10 |
| 4 | C1-N2-C4-C5 170°; C8-C9-N10-S11 -61°; C9-N10-S11-O12 -174°; N10-S11-C14-N15 151° | 0.12 |
| 5 | C1-N2-C4-C5 -171°; C8-C9-N10-S11 -117°; C9-N10-S11-O12 175°; N10-S11-C14-N15 -150° | 1.29 |

NN[C@H]1CCCN[C@@H](B(O)O)NC1

| conformer | shape | relative energy (kcal/mol) |
| --- | --- | --- |
| 1 | H14-N1-N2-C3 87°; N1-N2-C3-C4 161°; N7-C8-B9-O10 -32°; C8-B9-O10-H26 -179°; C8-B9-O11-H27 -3°; hydrogen bond O11-H···N12 2.19 Å | 0.00 |
| 2 | H14-N1-N2-C3 88°; N1-N2-C3-C4 63°; N7-C8-B9-O10 146°; C8-B9-O10-H26 -5°; C8-B9-O11-H27 -179°; hydrogen bond O10-H···N12 2.10 Å | 2.23 |
| 3 | H14-N1-N2-C3 -151°; N1-N2-C3-C4 176°; N7-C8-B9-O10 -34°; C8-B9-O10-H26 -179°; C8-B9-O11-H27 -4°; hydrogen bond O11-H···N12 2.12 Å | 2.77 |
| 4 | H14-N1-N2-C3 -153°; N1-N2-C3-C4 73°; N7-C8-B9-O10 147°; C8-B9-O10-H26 -5°; C8-B9-O11-H27 4°; hydrogen bond O10-H···N12 2.16 Å | 5.21 |
| 5 | H14-N1-N2-C3 -86°; N1-N2-C3-C4 65°; N7-C8-B9-O10 -137°; C8-B9-O10-H26 -176°; C8-B9-O11-H27 -1° | 6.78 |